**Deprotonation enthalpies, calculated (isolated molecules, 298.15 K, from a machine-learned potential, ±0.02 eV)**

**COC(=O)C1CCC(C(C)C)C1**

ion formed,atom,deprotonation enthalpy (eV)
COC(=O)[C-]1CCC(C(C)C)C1,C,16.085

**NCCC(=O)NCCc1ccccc1**

ion formed,atom,deprotonation enthalpy (eV)
NCCC(=O)[N-]CCc1ccccc1,N,15.426
NC[CH-]C(=O)NCCc1ccccc1,C,16.114